Calculated acidities of FC1CCCNC1 (gas phase, 298.15 K, machine-learned potential, ±0.4 kcal/mol):

ion formed: atom; deprotonation enthalpy (kcal/mol)
- FC1CCC[N-]C1: N; 384.7